Heats of reaction (computed, gas phase, 298.15 K, ±5 kJ/mol):

| reaction | type | reaction enthalpy (kJ/mol) |
| --- | --- | --- |
| C[Si](C)(C)C1CC(NC(=O)c2ccno2)CC1CC(=O)C1CCC1 + nitric acid, O[N+](=O)[O-] → C[Si](C)(C)C1CC(NC(=O)c2cc([N+](=O)[O-])no2)CC1CC(=O)C1CCC1 + water, O | nitration of the aromatic ring with nitric acid | -79.3 |
| C[Si](C)(C)C1CC(NC(=O)c2ccno2)CC1CC(=O)C1CCC1 + methane, C → methylcyclobutane, CC1CCC1 + C[Si](C)(C)C1CC(NC(=O)c2ccno2)CC1CC=O | exchange of groups with methane | 50.4 |
| C[Si](C)(C)C1CC(NC(=O)c2ccno2)CC1CC(=O)C1CCC1 + hydrogen cyanide, C#N → C[Si](C)(C)C1CC(NC(=O)c2ccno2)CC1CC(O)(C#N)C1CCC1 | addition of hydrogen cyanide to the carbonyl group | -39.6 |
| C[Si](C)(C)C1CC(NC(=O)c2ccno2)CC1CC(=O)C1CCC1 + methane, C → acetylcyclobutane, CC(=O)C1CCC1 + CC1CC(NC(=O)c2ccno2)CC1[Si](C)(C)C | exchange of groups with methane | 18.9 |
| C[Si](C)(C)C1CC(NC(=O)c2ccno2)CC1CC(=O)C1CCC1 + methanol, CO → COC(O)(CC1CC(NC(=O)c2ccno2)CC1[Si](C)(C)C)C1CCC1 | addition of methanol to the carbonyl group | -17.2 |
| C[Si](C)(C)C1CC(NC(=O)c2ccno2)CC1CC(=O)C1CCC1 + chlorine, ClCl → C[Si](C)(CCl)C1CC(NC(=O)c2ccno2)CC1CC(=O)C1CCC1 + hydrogen chloride, Cl | chlorination of a saturated carbon | -102.8 |
| C[Si](C)(C)C1CC(NC(=O)c2ccno2)CC1CC(=O)C1CCC1 + chlorine, ClCl → C[Si](C)(C)C1CC(NC(=O)c2oncc2Cl)CC1CC(=O)C1CCC1 + hydrogen chloride, Cl | chlorination of the aromatic ring | -91.1 |
| C[Si](C)(C)C1CC(NC(=O)c2ccno2)CC1CC(=O)C1CCC1 + hydrogen, [H][H] → CCCCC(=O)CC1CC(NC(=O)c2ccno2)CC1[Si](C)(C)C | opening of the four-membered ring with hydrogen | -136.2 |